# Computed proton affinities (gas phase, 298.15 K, ±2 kJ/mol)

## CS(=O)(=O)c1ncccc1F

| ion formed | atom | proton affinity (kJ/mol) |
| --- | --- | --- |
| CS(=O)(=O)c1[nH+]cccc1F | N | 891.0 |
| CS(=O)(=[OH+])c1ncccc1F | O | 837.6 |

## C=Cc1ccc(NC(C)=O)[nH]1

| ion formed | atom | proton affinity (kJ/mol) |
| --- | --- | --- |
| C=Cc1ccc(NC(C)=[OH+])[nH]1 | O | 875.1 |

## O=C(O)N1CCCC2CCCCC21B(O)O

| ion formed | atom | proton affinity (kJ/mol) |
| --- | --- | --- |
| OB(O)C12CCCCC1CCCN2C(O)=[OH+] | O | 867.2 |

## C#CCOC(=O)C(O)[N+](=O)[O-]

| ion formed | atom | proton affinity (kJ/mol) |
| --- | --- | --- |
| C#CCOC(=[OH+])C(O)[N+](=O)[O-] | O | 783.7 |
| C#CCOC(=O)C([OH2+])[N+](=O)[O-] | O | 737.4 |
| C#CC[OH+]C(=O)C(O)[N+](=O)[O-] | O | 697.2 |

## FC1CC2c3ocnc3CC2CS1

| ion formed | atom | proton affinity (kJ/mol) |
| --- | --- | --- |
| FC1CC2c3oc[nH+]c3CC2CS1 | N | 916.6 |
| FC1CC2c3ocnc3CC2C[SH+]1 | S | 807.9 |

## NC1CCCC([N+](=O)[O-])C1

| ion formed | atom | proton affinity (kJ/mol) |
| --- | --- | --- |
| [NH3+]C1CCCC([N+](=O)[O-])C1 | N | 933.4 |

## NCC(=O)C1CC(C#Cc2nccc3snnc23)CCO1

| ion formed | atom | proton affinity (kJ/mol) |
| --- | --- | --- |
| [NH3+]CC(=O)C1CC(C#Cc2nccc3snnc23)CCO1 | N | 937.4 |
| NCC(=O)C1CC(C#Cc2nccc3s[nH+]nc23)CCO1 | N | 881.5 |
| NCC(=O)C1CC(C#Cc2nccc3sn[nH+]c23)CCO1 | N | 875.6 |

## CC(=O)NCC(=NO)c1ccc([N+](=O)[O-])cc1

| ion formed | atom | proton affinity (kJ/mol) |
| --- | --- | --- |
| CC(=O)NCC(=[NH+]O)c1ccc([N+](=O)[O-])cc1 | N | 893.5 |
| CC(=[OH+])NCC(=NO)c1ccc([N+](=O)[O-])cc1 | O | 886.5 |

## C=CN1CCOC(N(C)C)C1

| ion formed | atom | proton affinity (kJ/mol) |
| --- | --- | --- |
| C=CN1CCOC([NH+](C)C)C1 | N | 961.3 |
| C=C[NH+]1CCOC(N(C)C)C1 | N | 931.9 |

## CC(=O)C(C)(C)CN(C)C

| ion formed | atom | proton affinity (kJ/mol) |
| --- | --- | --- |
| CC(=O)C(C)(C)C[NH+](C)C | N | 993.4 |